## Vibrations (calculated, isolated molecules, harmonic)

### O=C1[C@@H](C2CC2)CC[C@H]1C1CC1, C11H16O

Vibrational wavenumbers, cm⁻¹: 47, 62, 79, 141, 148, 176, 240, 289, 307, 369, 394, 424, 533, 551, 628, 655, 756, 776, 800, 826, 832, 854, 874, 882, 921, 932, 944, 980, 988, 1009, 1048, 1052, 1056, 1072, 1086, 1094, 1126, 1128, 1138, 1148, 1177, 1196, 1200, 1206, 1225, 1231, 1242, 1274, 1289, 1309, 1327, 1345, 1352, 1398, 1436, 1473, 1476, 1496, 1507, 1518, 1520, 1788, 2991, 3040, 3053, 3068, 3100, 3113, 3142, 3142, 3147, 3150, 3152, 3154, 3228, 3230, 3245, 3246
Zero-point energy: 155.2 kcal/mol
Entropy at 298.15 K (vibrations below 60 cm^-1 counted as 60): 440.6 J/(mol K)
Rotational constants (GHz): 1.611, 0.669, 0.595

### O=C1[C@H](C2CC2)CC[C@H]1[C@H]1CO1, C10H14O2

Vibrational wavenumbers, cm⁻¹: 30, 63, 81, 124, 147, 177, 225, 285, 314, 357, 402, 460, 551, 567, 588, 730, 731, 779, 805, 832, 874, 886, 904, 926, 941, 970, 980, 997, 1007, 1052, 1064, 1074, 1102, 1130, 1138, 1146, 1168, 1174, 1189, 1191, 1200, 1228, 1237, 1274, 1281, 1288, 1305, 1320, 1348, 1377, 1436, 1440, 1476, 1499, 1510, 1521, 1536, 1799, 2993, 3029, 3035, 3056, 3110, 3112, 3117, 3143, 3150, 3151, 3155, 3206, 3230, 3245
Zero-point energy: 140.1 kcal/mol
Entropy at 298.15 K (vibrations below 60 cm^-1 counted as 60): 439.9 J/(mol K)
Rotational constants (GHz): 2.099, 0.546, 0.491